Calculated reaction energies (isolated molecules, 298.15 K, ±0.8 kcal/mol)

| reaction | ΔH (kcal/mol) | ΔG (kcal/mol) |
| --- | --- | --- |
| OCc1cc(S)n[nH]1 + ClCl → OC(Cl)c1cc(S)n[nH]1 + Cl | -31.8 | -30.9 |
| Oc1cc(-c2ccccc2)n[nH]1 + O[N+](=O)[O-] → O=[N+]([O-])c1c(-c2ccccc2)n[nH]c1O + O | -32.3 | -30.0 |
| Oc1cc(Br)[nH]n1 + Cl → Oc1cc(Cl)[nH]n1 + Br | 1.1 | 1.1 |
| Oc1cc(C(F)(F)F)[nH]n1 + O[N+](=O)[O-] → O=[N+]([O-])c1c(O)n[nH]c1C(F)(F)F + O | -25.3 | -23.1 |
| Oc1cc(Cc2ccccc2)[nH]n1 + C → Cc1cc(O)n[nH]1 + Cc1ccccc1 | 2.8 | -0.8 |
| Oc1cc[nH]n1 + O[N+](=O)[O-] → O=[N+]([O-])c1c[nH]nc1O + O | -29.3 | -27.5 |
| Sc1cc(-c2ccccc2)n[nH]1 + O[N+](=O)[O-] → O=[N+]([O-])c1ccccc1-c1cc(S)[nH]n1 + O | -25.6 | -24.2 |
| Sc1cc(C2CC2)n[nH]1 + ClCl → Sc1[nH]nc(C2CC2)c1Cl + Cl | -26.6 | -26.3 |
| Sc1cc(Cc2ccccc2)n[nH]1 + O[N+](=O)[O-] → O=[N+]([O-])c1cccc(Cc2cc(S)[nH]n2)c1 + O | -31.0 | -29.3 |
| Sc1ccn[nH]1 + ClCl → Sc1[nH]ncc1Cl + Cl | -25.7 | -25.4 |
| [SiH3]c1cc(-c2ccncc2)[nH]n1 + O[N+](=O)[O-] → O=[N+]([O-])c1cnccc1-c1cc([SiH3])n[nH]1 + O | -24.7 | -22.9 |